Enthalpies of isomers (calculated, gas phase, 298.15 K, from a machine-learned potential, ±1.2 kJ/mol)

**C12H13NO2**

isomer	ΔH relative to the lowest isomer listed (kJ/mol)
CC(=O)O/C=C\C=C\c1ccc(N)cc1	0
CC(=O)O/C=C/C=C/c1ccc(N)cc1	1
CC(=O)O/C=C\C=C/c1ccc(N)cc1	10
CC(=O)O/C=C/C=C\c1ccc(N)cc1	11

**C10H7BrF3N3O4S**

isomer	ΔH relative to the lowest isomer listed (kJ/mol)
CS(=O)(=O)[C@]1(C#N)c2c(ncc(Br)c2OC(F)(F)F)O[C@@H]1N	0
CS(=O)(=O)[C@]1(C#N)c2c(ncc(Br)c2OC(F)(F)F)O[C@H]1N	2